# Conformers of C[S@](=O)c1ccc(Cc2ccccc2)cc1, computed (isolated molecules, atoms numbered as in the SMILES, hydrogens last, from a machine-learned potential, ±0.1 kcal/mol)

conformer,shape,relative energy (kcal/mol)
1,C1-S2-C4-C5 104°; C6-C7-C8-C9 -125°; C7-C8-C9-C10 -121°,0.00
2,C1-S2-C4-C5 106°; C6-C7-C8-C9 134°; C7-C8-C9-C10 -59°,0.04
3,C1-S2-C4-C5 102°; C6-C7-C8-C9 112°; C7-C8-C9-C10 -56°,0.09
4,C1-S2-C4-C5 -80°; C6-C7-C8-C9 115°; C7-C8-C9-C10 -63°,0.21
5,C1-S2-C4-C5 -81°; C6-C7-C8-C9 100°; C7-C8-C9-C10 100°,0.37